Vibrations of O=C(CCl)c1ccncc1, C7H6ClNO, calculated (isolated molecules, harmonic)

Vibrational wavenumbers, cm⁻¹: 36, 82, 128, 179, 220, 361, 382, 446, 475, 560, 665, 675, 739, 755, 791, 855, 893, 945, 989, 1008, 1011, 1068, 1089, 1109, 1168, 1240, 1256, 1281, 1317, 1360, 1440, 1480, 1529, 1608, 1642, 1752, 3097, 3179, 3181, 3184, 3213, 3219
Zero-point energy: 308.6 kJ/mol
Entropy at 298.15 K (vibrations below 60 cm^-1 counted as 60): 391.5 J/(mol K)
Rotational constants (GHz): 2.161, 0.759, 0.600